# Computed isomers of C12H17P (isolated molecules, 298.15 K, ±1 kJ/mol)

isomer	ΔH relative to the lowest isomer listed (kJ/mol)
CP(C)C/C=C/Cc1ccccc1	0.0
CP(C)C/C=C\Cc1ccccc1	5.4